## Geometry, calculated (isolated molecules, Å, at the energy minimum)

40
C11H16BN4O6PS
H 3.0928 0.5352 -0.3479
N 1.7432 1.4777 -1.6905
C -1.0162 -0.6183 4.7230
H -0.1022 0.6966 6.2854
H -0.8172 -1.4195 0.6732
C 0.5179 1.0271 -2.1784
C -0.1184 -0.2415 5.7601
H -2.2161 -2.6387 3.1973
O 0.8690 -3.7608 2.5956
H 0.2745 -0.9664 2.0125
P 1.5728 -1.9195 0.1881
N 1.3011 -0.5362 -0.8262
O 0.0402 4.9621 -4.6100
C -0.6109 5.8778 -5.5000
C -0.6175 3.8319 -4.4153
C 1.0150 -3.2511 -0.9272
H -1.5867 6.1516 -5.1095
H 1.5690 -1.4043 6.6401
O -1.5450 1.2724 -3.5744
H 1.0706 -4.1944 -0.3853
O 0.0747 3.0660 -3.5785
C 0.2450 -0.2078 -1.6478
N 0.3734 -2.3097 5.1264
H 0.8648 -3.1730 4.9740
H -1.9917 1.8760 -4.1870
B -0.3805 1.8046 -3.1610
S -0.3562 -3.2160 2.0987
C 0.7364 -1.2949 5.9698
H 1.7042 -3.2918 -1.7693
H -0.0027 -3.1182 -1.2891
O -1.6811 3.5576 -4.9272
C -0.6793 -1.9006 4.3611
H -0.5958 -0.8622 -1.7978
C 0.0575 -1.7182 1.2504
H -0.7262 5.4292 -6.4823
C 2.1686 0.5332 -0.9022
H -1.8185 -0.0346 4.3058
N -1.2395 -2.7746 3.4111
H 0.0417 6.7410 -5.5455
O -1.2306 -3.9880 1.2798
SMILES: COC(=O)OB(O)c1cn([P@](C)CS(=O)(=O)Nc2ccc[nH]2)cn1